Geometry (calculated, gas phase, Å, at the energy minimum)

NN(B(O)O)c1nnc([C@@H](F)C(=O)c2nnsn2)nc1C(F)F, C7H6BF3N8O3S

Rotational constants (GHz): 0.361, 0.150, 0.139

29
C7H6BF3N8O3S
N 0.028 -2.380 1.963
N 0.078 -1.003 2.301
B -0.216 -0.584 3.672
O -0.319 0.700 4.064
O -0.388 -1.615 4.546
C 0.290 -0.164 1.240
N -0.010 1.126 1.437
N 0.027 1.995 0.440
C 0.379 1.549 -0.751
C 0.341 2.531 -1.887
F 1.517 3.232 -1.930
C 0.153 1.827 -3.231
O 0.929 1.947 -4.138
C -1.083 0.990 -3.352
N -1.996 0.971 -2.336
N -2.992 0.189 -2.608
S -2.741 -0.477 -4.101
N -1.339 0.246 -4.412
N 0.851 0.322 -1.002
C 0.841 -0.551 -0.017
C 1.587 -1.821 -0.379
F 2.366 -2.237 0.651
F 0.768 -2.829 -0.736
H -0.796 -2.760 2.410
H 0.826 -2.842 2.382
H -0.258 1.289 3.294
H -0.596 -1.290 5.423
H -0.478 3.233 -1.719
H 2.232 -1.593 -1.225

NN(B(O)OCO)[C@@H]1C[C@@H]2CCC[C@H]2[C@@H](OC(F)(F)F)[C@H]1[N+](=O)[O-], C11H19BF3N3O6

Rotational constants (GHz): 0.353, 0.155, 0.128

43
C11H19BF3N3O6
N -0.465 -2.478 1.355
N -1.019 -1.171 1.324
B -2.037 -0.761 2.215
O -2.530 0.509 2.140
O -2.490 -1.712 3.120
C -3.240 -1.289 4.226
O -4.450 -0.671 3.858
C -0.414 -0.297 0.341
C -0.714 -0.747 -1.093
C 0.004 0.138 -2.092
C -0.068 -0.243 -3.566
C 1.137 0.483 -4.212
C 2.061 0.910 -3.042
C 1.510 0.144 -1.843
C 1.838 0.647 -0.451
O 1.369 2.006 -0.318
C 2.291 2.913 0.032
F 3.280 3.008 -0.869
F 2.872 2.637 1.200
F 1.699 4.089 0.120
C 1.098 -0.238 0.551
N 1.438 0.214 1.944
O 2.479 -0.227 2.414
O 0.689 0.995 2.502
H -0.177 -2.679 2.305
H -1.194 -3.145 1.132
H -3.335 0.608 2.657
H -3.420 -2.171 4.835
H -2.697 -0.538 4.797
H -5.014 -1.332 3.449
H -0.829 0.697 0.508
H -1.796 -0.720 -1.237
H -0.388 -1.784 -1.215
H -0.350 1.169 -1.977
H 0.047 -1.326 -3.659
H -1.017 0.025 -4.027
H 1.658 -0.171 -4.909
H 0.812 1.355 -4.777
H 1.971 1.980 -2.860
H 3.111 0.695 -3.233
H 1.858 -0.895 -1.889
H 2.907 0.613 -0.243
H 1.514 -1.241 0.488